## Geometry and vibrations, calculated (isolated molecules, Å, at the energy minimum)

### CC(C)/C=C\C(=O)CC(C)C, C10H18O

Frequencies (harmonic, cm-1): 23, 44, 52, 96, 126, 174, 220, 230, 231, 252, 263, 268, 340, 346, 360, 398, 422, 431, 540, 602, 741, 762, 824, 850, 900, 920, 933, 936, 955, 978, 980, 988, 1015, 1083, 1121, 1139, 1156, 1179, 1198, 1207, 1255, 1269, 1318, 1340, 1346, 1369, 1397, 1402, 1405, 1418, 1421, 1452, 1454, 1493, 1495, 1498, 1501, 1509, 1512, 1517, 1520, 1670, 1743, 3007, 3024, 3027, 3027, 3030, 3042, 3058, 3084, 3095, 3100, 3102, 3109, 3110, 3115, 3122, 3128, 3129, 3164
Zero-point energy: 7.071 eV
Entropy at 298.15 K (vibrations below 60 cm^-1 counted as 60): 480.0 J/(mol K)
Rotational constants (GHz): 2.609, 0.435, 0.425

29
CC(C)/C=C\C(=O)CC(C)C
C -3.1367 1.0124 -2.2477
C -1.7027 1.1831 -1.7568
C -1.0563 2.4204 -2.3818
C -0.8949 -0.0316 -2.1016
C 0.0840 -0.6040 -1.3853
C 0.5697 -0.1322 -0.0666
O 0.3465 0.9866 0.3580
C 1.4044 -1.1306 0.7093
C 1.7110 -0.7252 2.1433
C 0.4528 -0.7715 3.0020
C 2.7929 -1.6263 2.7247
H -3.7344 1.8867 -1.9921
H -3.1613 0.8953 -3.3330
H -3.6087 0.1368 -1.8027
H -1.6965 1.3148 -0.6764
H -0.9855 2.3141 -3.4659
H -1.6553 3.3058 -2.1683
H -0.0567 2.5727 -1.9801
H -1.1422 -0.4945 -3.0542
H 0.5526 -1.5027 -1.7683
H 2.3308 -1.2647 0.1386
H 0.9010 -2.1029 0.6822
H 2.0758 0.3037 2.1252
H 0.0601 -1.7901 3.0437
H 0.6696 -0.4567 4.0226
H -0.3206 -0.1180 2.6037
H 3.7147 -1.5674 2.1454
H 2.4650 -2.6680 2.7292
H 3.0210 -1.3461 3.7529

### CC(C)/C=C/C(=O)CC(F)(F)F, C8H11F3O

Frequencies (harmonic, cm-1): 29, 33, 51, 90, 132, 148, 162, 227, 242, 273, 312, 332, 388, 413, 433, 514, 529, 544, 580, 602, 726, 838, 861, 880, 907, 936, 953, 974, 978, 1007, 1092, 1132, 1168, 1178, 1210, 1264, 1277, 1292, 1324, 1337, 1347, 1373, 1379, 1403, 1422, 1479, 1494, 1497, 1509, 1518, 1691, 1732, 3032, 3034, 3048, 3098, 3107, 3112, 3121, 3124, 3148, 3161, 3174
Zero-point energy: 4.921 eV
Entropy at 298.15 K (vibrations below 60 cm^-1 counted as 60): 474.4 J/(mol K)
Rotational constants (GHz): 1.425, 0.486, 0.417

23
CC(C)/C=C/C(=O)CC(F)(F)F
C -0.2674 1.6162 -2.0904
C -0.8080 0.2321 -1.7330
C -2.3354 0.2424 -1.7100
C -0.2744 -0.1916 -0.4022
C 0.4991 -1.2646 -0.2014
C 1.0417 -1.6928 1.0975
O 1.7248 -2.6936 1.1843
C 0.7422 -0.8921 2.3605
C 1.7407 0.2114 2.6045
F 2.9893 -0.2465 2.6715
F 1.7098 1.1433 1.6415
F 1.4772 0.8345 3.7598
H -0.5895 2.3520 -1.3519
H 0.8209 1.6206 -2.1183
H -0.6405 1.9311 -3.0643
H -0.4677 -0.4867 -2.4815
H -2.7368 -0.7396 -1.4644
H -2.6994 0.9551 -0.9683
H -2.7273 0.5413 -2.6816
H -0.5417 0.4493 0.4325
H 0.7794 -1.9063 -1.0280
H -0.2458 -0.4390 2.3416
H 0.8090 -1.5765 3.2018

### CC(C)/C=C\C(=O)CC(F)F, C8H12F2O

Frequencies (harmonic, cm-1): 23, 39, 50, 93, 115, 175, 220, 230, 254, 268, 345, 359, 370, 415, 474, 547, 563, 616, 750, 767, 831, 901, 926, 938, 958, 978, 1016, 1053, 1079, 1138, 1144, 1155, 1163, 1198, 1240, 1270, 1331, 1343, 1345, 1398, 1399, 1419, 1436, 1456, 1466, 1493, 1498, 1510, 1517, 1670, 1744, 3029, 3032, 3056, 3087, 3103, 3110, 3112, 3118, 3126, 3130, 3140, 3168
Zero-point energy: 5.139 eV
Entropy at 298.15 K (vibrations below 60 cm^-1 counted as 60): 461.6 J/(mol K)
Rotational constants (GHz): 2.716, 0.420, 0.413

23
CC(C)/C=C\C(=O)CC(F)F
C 1.4992 0.4667 2.1750
C 0.2944 1.0442 1.4293
C -0.3155 2.2109 2.1995
C -0.7319 -0.0298 1.2350
C -0.8962 -0.8356 0.1748
C -0.0648 -0.8125 -1.0457
O 1.0270 -0.2805 -1.1114
C -0.6444 -1.5475 -2.2408
C 0.0653 -1.2033 -3.5205
F -0.3535 -2.0401 -4.5098
F -0.2675 0.0570 -3.9014
H 2.2420 1.2455 2.3456
H 1.9608 -0.3315 1.5976
H 1.1983 0.0682 3.1455
H 0.6375 1.3854 0.4543
H -0.6492 1.8874 3.1874
H 0.4188 3.0035 2.3372
H -1.1727 2.6304 1.6735
H -1.4242 -0.1633 2.0626
H -1.7140 -1.5459 0.1782
H -0.5508 -2.6205 -2.0596
H -1.7063 -1.3283 -2.3532
H 1.1478 -1.2604 -3.4531

### CC(C)/C=C/C(=O)CN, C7H13NO

Frequencies (harmonic, cm-1): 40, 56, 88, 110, 144, 195, 229, 241, 277, 283, 356, 382, 432, 531, 561, 659, 803, 838, 868, 934, 935, 947, 973, 977, 1011, 1133, 1134, 1167, 1173, 1206, 1238, 1273, 1324, 1348, 1374, 1387, 1400, 1402, 1421, 1472, 1494, 1498, 1509, 1518, 1680, 1692, 1738, 3031, 3032, 3042, 3046, 3085, 3104, 3110, 3120, 3122, 3136, 3164, 3506, 3579
Zero-point energy: 5.240 eV
Entropy at 298.15 K (vibrations below 60 cm^-1 counted as 60): 435.4 J/(mol K)
Rotational constants (GHz): 3.408, 0.647, 0.619

22
CC(C)/C=C/C(=O)CN
C 0.6363 1.1082 -2.4793
C 0.7597 -0.2070 -1.7118
C 0.0325 -1.3290 -2.4511
C 0.1987 -0.0527 -0.3335
C 0.8962 -0.2135 0.7966
C 0.3396 -0.0616 2.1561
O 1.0500 -0.2279 3.1297
C -1.1317 0.3040 2.3249
N -1.5785 0.4333 3.6952
H 1.0408 1.0028 -3.4856
H 1.1699 1.9124 -1.9755
H -0.4118 1.3992 -2.5686
H 1.8165 -0.4680 -1.6227
H 0.1322 -2.2776 -1.9259
H -1.0309 -1.0997 -2.5391
H 0.4340 -1.4475 -3.4571
H -0.8551 0.2085 -0.2841
H 1.9482 -0.4738 0.7656
H -1.7333 -0.4535 1.8187
H -1.3162 1.2407 1.7954
H -1.3836 -0.4282 4.1893
H -1.0137 1.1310 4.1627